Computed tautomers (gas phase, 298.15 K, ±3 kJ/mol)

{"tautomer_a": "CC(=O)c1cccc(C(=O)NC=[N+]([O-])O)c1", "tautomer_b": "CC(=O)c1cccc(C(=O)NC[N+](=O)[O-])c1", "delta_h_a_to_b_kj_per_mol": -56, "delta_g_a_to_b_kj_per_mol": -55, "b_at_equilibrium": ">99"}
{"tautomer_a": "C=C(O)c1cccc(C(=O)NC=[N+]([O-])O)c1", "tautomer_b": "CC(=O)c1cccc(C(=O)NC[N+](=O)[O-])c1", "delta_h_a_to_b_kj_per_mol": -92, "delta_g_a_to_b_kj_per_mol": -92, "b_at_equilibrium": ">99"}
{"tautomer_a": "C=C(O)c1cccc(C(O)=NC=[N+]([O-])O)c1", "tautomer_b": "CC(=O)c1cccc(C(=O)NC[N+](=O)[O-])c1", "delta_h_a_to_b_kj_per_mol": -123, "delta_g_a_to_b_kj_per_mol": -127, "b_at_equilibrium": ">99"}
{"tautomer_a": "CC(=O)c1cccc(C(O)=NC[N+](=O)[O-])c1", "tautomer_b": "CC(=O)c1cccc(C(=O)NC[N+](=O)[O-])c1", "delta_h_a_to_b_kj_per_mol": -53, "delta_g_a_to_b_kj_per_mol": -56, "b_at_equilibrium": ">99"}
{"tautomer_a": "COC(O)C=Nc1cccc([N+](=O)[O-])c1", "tautomer_b": "COC(=O)CNc1cccc([N+](=O)[O-])c1", "delta_h_a_to_b_kj_per_mol": -98, "delta_g_a_to_b_kj_per_mol": -99, "b_at_equilibrium": ">99"}
{"tautomer_a": "COC(O)=CNc1cccc([N+](=O)[O-])c1", "tautomer_b": "COC(=O)CNc1cccc([N+](=O)[O-])c1", "delta_h_a_to_b_kj_per_mol": -99, "delta_g_a_to_b_kj_per_mol": -102, "b_at_equilibrium": ">99"}